**Vibrations of COC(=O)CO[SiH2]C(F)(F)F, C4H7F3O3Si, computed (gas phase, harmonic)**

Harmonic vibrations (cm^-1): 30, 43, 72, 81, 103, 118, 142, 172, 240, 264, 282, 359, 426, 494, 512, 534, 584, 668, 728, 737, 762, 792, 898, 930, 952, 1024, 1045, 1111, 1126, 1186, 1219, 1230, 1264, 1273, 1313, 1429, 1490, 1498, 1500, 1507, 1779, 2290, 2306, 3048, 3075, 3090, 3162, 3196
Zero-point energy: 311.5 kJ/mol
Entropy at 298.15 K (vibrations below 60 cm^-1 counted as 60): 472.2 J/(mol K)
Rotational constants (GHz): 2.859, 0.391, 0.369